**Calculated deprotonation enthalpies of O=C(CS)OP(=O)(O)O (isolated molecules, 298.15 K, machine-learned potential, ±0.5 kcal/mol)**

ion formed: atom | deprotonation enthalpy (kcal/mol)
O=C(CS)OP(=O)([O-])O: O | 314.1
O=C(C[S-])OP(=O)(O)O: S | 318.5